Calculated reaction enthalpies from bond strengths (gas phase, 298.15 K, bond dissociation enthalpies in kJ/mol, ±1.8 kJ/mol)

[N-]=[N+]=CCCBr + water, O -> [N-]=[N+]=CO + bromoethane, CCBr; broken C-C in [N-]=[N+]=CCCBr 350.4, O-H in water, O 496.4; formed C-O in [N-]=[N+]=CO 353.4, C-H in bromoethane, CCBr 416.6; ΔH 846.8 - 770.0 = 76.8 kJ/mol

FCN=CCC1CC1 + chloromethane, CCl -> methylcyclopropane, CC1CC1 + FCN=CCCl; broken C-C in FCN=CCC1CC1 365.9, C-Cl in chloromethane, CCl 349.7; formed C-C in methylcyclopropane, CC1CC1 412.3, C-Cl in FCN=CCCl 300.4; ΔH 715.6 - 712.7 = 2.9 kJ/mol

Oc1nc(Br)cs1 + hydrogen, [H][H] -> hydrogen bromide, Br + Oc1nccs1; broken Br-C in Oc1nc(Br)cs1 343.7, H-H in hydrogen, [H][H] 435.4; formed Br-H in hydrogen bromide, Br 364.7, C-H in Oc1nccs1 480.1; ΔH 779.1 - 844.8 = -65.7 kJ/mol